**Conformers, calculated (gas phase, atoms numbered as in the SMILES, hydrogens last, ±0.004 eV)**

CC(=O)c1cc(C(=O)Nc2[nH]cnc2C(F)(F)F)cc(F)c1C#N:

| conformer | shape | relative energy (eV) |
| --- | --- | --- |
| 1 | C1-C2-C4-C5 163°; C5-C6-C7-O8 161°; C6-C7-N9-C10 -179°; C7-N9-C10-N11 -3°; N13-C14-C15-F16 62°; hydrogen bond N11-H···O8 2.02 Å | 0.000 |
| 2 | C1-C2-C4-C5 155°; C5-C6-C7-O8 -24°; C6-C7-N9-C10 179°; C7-N9-C10-N11 0°; N13-C14-C15-F16 59°; hydrogen bond N11-H···O8 2.03 Å | 0.048 |
| 3 | C1-C2-C4-C5 157°; C5-C6-C7-O8 24°; C6-C7-N9-C10 180°; C7-N9-C10-N11 2°; N13-C14-C15-F16 60°; hydrogen bond N11-H···O8 2.03 Å | 0.053 |
| 4 | C1-C2-C4-C5 -4°; C5-C6-C7-O8 -20°; C6-C7-N9-C10 180°; C7-N9-C10-N11 -1°; N13-C14-C15-F16 -180°; hydrogen bond N11-H···O8 2.02 Å | 0.069 |
| 5 | C1-C2-C4-C5 -10°; C5-C6-C7-O8 -161°; C6-C7-N9-C10 -179°; C7-N9-C10-N11 0°; N13-C14-C15-F16 -179°; hydrogen bond N11-H···O8 2.03 Å | 0.071 |

CO/C(CCl)=N\CC(C)C:

| conformer | shape | relative energy (eV) |
| --- | --- | --- |
| 1 | C1-O2-C3-C4 13°; O2-C3-C4-Cl5 72°; C3-N6-C7-C8 -175°; N6-C7-C8-C9 62° | 0.000 |
| 2 | C1-O2-C3-C4 14°; O2-C3-C4-Cl5 71°; C3-N6-C7-C8 -179°; N6-C7-C8-C9 62° | 0.009 |
| 3 | C1-O2-C3-C4 20°; O2-C3-C4-Cl5 68°; C3-N6-C7-C8 -85°; N6-C7-C8-C9 178° | 0.013 |
| 4 | C1-O2-C3-C4 21°; O2-C3-C4-Cl5 67°; C3-N6-C7-C8 119°; N6-C7-C8-C9 -65° | 0.017 |
| 5 | C1-O2-C3-C4 19°; O2-C3-C4-Cl5 70°; C3-N6-C7-C8 -104°; N6-C7-C8-C9 65° | 0.022 |